Conformers of Cc1ccc2cccc(C(C)(C)C)c2c1, computed (gas phase, atoms numbered as in the SMILES, hydrogens last, from a machine-learned potential, ±0.4 kJ/mol)

| conformer | shape | relative energy (kJ/mol) |
| --- | --- | --- |
| 1 | C8-C9-C10-C11 -117° | 0.0 |
| 2 | C8-C9-C10-C11 -179° | 19.9 |